Conformers (calculated, isolated molecules, atoms numbered as in the SMILES, hydrogens last, ±0.4 kJ/mol)

NC[C@@H]1NC[C@H]2CCCC[C@H]2CN1

conformer,shape,energy above the lowest (kJ/mol)
1,H14-N1-C2-C3 -45°; N1-C2-C3-N4 -172°; C5 on C6 equatorial; C12 on C11 axial,0.0
2,H14-N1-C2-C3 -51°; N1-C2-C3-N4 66°; C5 on C6 equatorial; C12 on C11 axial,3.8
3,H14-N1-C2-C3 48°; N1-C2-C3-N4 167°; C5 on C6 equatorial; C12 on C11 axial,6.0
4,H14-N1-C2-C3 163°; N1-C2-C3-N4 -58°,9.1
5,H14-N1-C2-C3 -46°; N1-C2-C3-N4 -175°,10.3

NC[C@H]1NC[C@H]2CCCC[C@H]2CN1

conformer,shape,energy above the lowest (kJ/mol)
1,H14-N1-C2-C3 77°; N1-C2-C3-N4 58°; C5 on C6 axial; C12 on C11 equatorial; hydrogen bond N4-H···N1 2.27 Å,0.0
2,H14-N1-C2-C3 -59°; N1-C2-C3-N4 -67°; C5 on C6 axial; C12 on C11 equatorial,5.5
3,H14-N1-C2-C3 -72°; N1-C2-C3-N4 59°; C5 on C6 axial; C12 on C11 equatorial,9.4
4,H14-N1-C2-C3 -74°; N1-C2-C3-N4 174°,13.0

OCC(Br)CO

conformer,shape,energy above the lowest (kJ/mol)
1,H7-O1-C2-C3 -64°; O1-C2-C3-Br4 64°; C2-C3-C5-O6 -57°; C3-C5-O6-H13 -63°,0.0
2,H7-O1-C2-C3 83°; O1-C2-C3-Br4 -176°; C2-C3-C5-O6 -49°; C3-C5-O6-H13 -64°,0.1
3,H7-O1-C2-C3 -61°; O1-C2-C3-Br4 63°; C2-C3-C5-O6 176°; C3-C5-O6-H13 62°,0.6
4,H7-O1-C2-C3 179°; O1-C2-C3-Br4 -179°; C2-C3-C5-O6 75°; C3-C5-O6-H13 -52°; hydrogen bond O6-H···O1 2.01 Å,3.7
5,H7-O1-C2-C3 -61°; O1-C2-C3-Br4 63°; C2-C3-C5-O6 63°; C3-C5-O6-H13 175°,5.1

13
OCC(Br)CO conformer 1, 0.0 kJ/mol
O 1.893 -0.820 1.242
C 1.204 -0.187 0.189
C -0.281 -0.483 0.198
Br -1.060 0.255 1.847
C -1.026 0.095 -0.990
O -0.884 1.491 -1.111
H 1.569 -0.449 2.067
H 1.615 -0.597 -0.735
H 1.366 0.892 0.182
H -0.454 -1.554 0.276
H -0.594 -0.334 -1.896
H -2.076 -0.200 -0.942
H -1.272 1.891 -0.327

13
OCC(Br)CO conformer 2, 0.1 kJ/mol
O 0.564 1.879 -0.458
C 0.320 1.072 0.678
C 0.610 -0.389 0.367
Br 0.123 -1.427 1.954
C -0.158 -0.915 -0.828
O -1.536 -0.616 -0.762
H -0.216 1.839 -1.015
H 0.985 1.415 1.468
H -0.708 1.174 1.025
H 1.675 -0.558 0.228
H 0.018 -1.987 -0.940
H 0.221 -0.414 -1.718
H -1.899 -1.074 0.001

13
OCC(Br)CO conformer 3, 0.6 kJ/mol
O 0.714 -0.048 2.362
C 0.647 -0.552 1.050
C -0.300 0.223 0.159
Br 0.368 2.063 -0.016
C -0.428 -0.378 -1.225
O -1.365 0.289 -2.035
H 1.039 0.855 2.312
H 0.266 -1.571 1.137
H 1.636 -0.596 0.584
H -1.274 0.337 0.628
H 0.557 -0.420 -1.699
H -0.796 -1.399 -1.114
H -1.064 1.196 -2.144

13
OCC(Br)CO conformer 4, 3.7 kJ/mol
O 0.791 0.431 -1.483
C 1.157 -0.172 -0.243
C -0.110 -0.723 0.381
Br 0.415 -1.519 2.079
C -1.175 0.333 0.639
O -1.815 0.720 -0.557
H 1.576 0.801 -1.889
H 1.593 0.568 0.433
H 1.877 -0.976 -0.398
H -0.521 -1.531 -0.218
H -1.945 -0.077 1.287
H -0.717 1.185 1.152
H -1.125 0.959 -1.184